Relaxed molecules, calculated positions (Å). Atoms in no particular order

atom	x (Å)	y (Å)	z (Å)
C1	1.339	-3.101	-1.422
C2	0.874	-4.319	-0.628
C3	1.429	-0.828	-0.439
H4	1.137	-4.214	0.424
C5	-0.244	2.037	2.031
H6	1.029	2.897	-0.250
H7	0.835	1.912	2.089
H8	-0.391	2.961	-1.298
C9	-2.242	2.118	0.535
C10	-0.726	1.942	0.586
H11	1.327	-5.235	-1.006
H12	2.508	-0.889	-0.379
H13	2.424	-3.009	-1.356
H14	-0.713	1.269	2.648
H15	-0.501	3.011	2.452
O16	0.993	0.359	0.048
H17	1.103	-3.253	-2.478
H18	-0.769	0.486	-1.008
H19	-2.520	3.098	0.924
H20	-2.747	1.361	1.137
H21	-2.613	2.045	-0.488
C22	-0.053	3.017	-0.263
C23	0.704	-1.832	-0.939
H24	-0.295	4.009	0.119
H25	-0.209	-4.429	-0.689
H26	-0.375	-1.766	-0.992
C27	-0.408	0.565	0.024
H28	-0.900	-0.212	0.620

SMILES: CC/C=C/OCC(C)(C)C

---

atom	x (Å)	y (Å)	z (Å)
C1	-1.791	-1.069	-0.905
O2	-2.898	0.147	0.908
C3	-0.721	-0.818	0.131
H4	-1.661	1.113	-0.485
H5	3.167	1.676	0.732
C6	1.313	-1.015	-1.328
H7	0.802	-1.772	-1.906
C8	3.250	0.305	-0.904
H9	0.833	1.031	1.321
C10	-2.670	0.922	1.980
C11	1.332	0.558	0.486
F12	-3.742	0.886	2.749
H13	-2.508	-1.847	-0.693
C14	0.659	-0.415	-0.255
H15	-1.547	-0.923	-1.946
C16	-1.854	0.144	-0.049
H17	-0.802	-1.431	1.020
F18	-2.429	2.195	1.648
C19	2.616	-0.660	-1.664
H20	3.135	-1.117	-2.493
F21	-1.622	0.512	2.704
C22	2.633	0.926	0.168
F23	4.507	0.656	-1.220

SMILES: Fc1ccc([C@@H]2C[C@H]2OC(F)(F)F)cc1